## Enthalpies of isomers, computed (gas phase, 298.15 K)

### C8H9NO2 (±0.5 kcal/mol)

{"isomer": "CNc1ccccc1C(=O)O", "delta_h_relative_to_the_lowest_isomer_listed_kcal_per_mol": 0.0}
{"isomer": "CCOc1cnccc1C=O", "delta_h_relative_to_the_lowest_isomer_listed_kcal_per_mol": 35.2}
{"isomer": "COc1cccc(/C=N/O)c1", "delta_h_relative_to_the_lowest_isomer_listed_kcal_per_mol": 61.2}
{"isomer": "O/N=C/Cc1cccc(O)c1", "delta_h_relative_to_the_lowest_isomer_listed_kcal_per_mol": 52.6}
{"isomer": "O=Cc1cncc(CCO)c1", "delta_h_relative_to_the_lowest_isomer_listed_kcal_per_mol": 28.4}
{"isomer": "CC(=O)c1coc(C2CC2)n1", "delta_h_relative_to_the_lowest_isomer_listed_kcal_per_mol": 41.3}
{"isomer": "CCOc1ccc(C=O)nc1", "delta_h_relative_to_the_lowest_isomer_listed_kcal_per_mol": 31.4}
{"isomer": "CC(=O)c1cccc(O)c1N", "delta_h_relative_to_the_lowest_isomer_listed_kcal_per_mol": 7.2}
{"isomer": "CC(=O)c1cc(C2CC2)on1", "delta_h_relative_to_the_lowest_isomer_listed_kcal_per_mol": 67.2}
{"isomer": "c1nc2c(o1)C[C@@H]1CC[C@@H]1O2", "delta_h_relative_to_the_lowest_isomer_listed_kcal_per_mol": 52.2}
{"isomer": "CC(=O)c1nc(C2CC2)co1", "delta_h_relative_to_the_lowest_isomer_listed_kcal_per_mol": 44.9}
{"isomer": "Cc1cnc(CO)cc1C=O", "delta_h_relative_to_the_lowest_isomer_listed_kcal_per_mol": 25.0}

### C7H15N3 (±0.2 kcal/mol)

{"isomer": "C1C[C@@H]2NCNC[C@@H]2CN1", "delta_h_relative_to_the_lowest_isomer_listed_kcal_per_mol": 8.2}
{"isomer": "C1C[C@@H]2NCNC[C@H]2CN1", "delta_h_relative_to_the_lowest_isomer_listed_kcal_per_mol": 0.0}

### C13H18N2O (±0.3 kcal/mol)

{"isomer": "C=C(C)C/N=C(\\Cc1ccc(N)cc1)OC", "delta_h_relative_to_the_lowest_isomer_listed_kcal_per_mol": 0.0}
{"isomer": "C=C(C)C/N=C(/Cc1ccc(N)cc1)OC", "delta_h_relative_to_the_lowest_isomer_listed_kcal_per_mol": 4.1}

### C11H12F3NO (±0.3 kcal/mol)

{"isomer": "CN(C)[C@@H]1O[C@@H]1c1ccc(C(F)(F)F)cc1", "delta_h_relative_to_the_lowest_isomer_listed_kcal_per_mol": 0.7}
{"isomer": "CN(C)[C@@H]1O[C@H]1c1ccc(C(F)(F)F)cc1", "delta_h_relative_to_the_lowest_isomer_listed_kcal_per_mol": 0.0}

### C13H10BClF2N2O2 (±0.3 kcal/mol)

{"isomer": "OB(O)c1cc(Cl)ccc1/N=N/c1ccccc1C(F)F", "delta_h_relative_to_the_lowest_isomer_listed_kcal_per_mol": 0.0}
{"isomer": "OB(O)c1cc(Cl)ccc1/N=N\\c1ccccc1C(F)F", "delta_h_relative_to_the_lowest_isomer_listed_kcal_per_mol": 8.3}

### C8H14OSi (±0.2 kcal/mol)

{"isomer": "CC(=O)C/C=C/[C@@H]1C[C@@H]1[SiH3]", "delta_h_relative_to_the_lowest_isomer_listed_kcal_per_mol": 0.9}
{"isomer": "CC(=O)C/C=C\\[C@@H]1C[C@H]1[SiH3]", "delta_h_relative_to_the_lowest_isomer_listed_kcal_per_mol": 0.0}
{"isomer": "CC(=O)C/C=C\\[C@@H]1C[C@@H]1[SiH3]", "delta_h_relative_to_the_lowest_isomer_listed_kcal_per_mol": 1.2}
{"isomer": "CC(=O)C/C=C/[C@@H]1C[C@H]1[SiH3]", "delta_h_relative_to_the_lowest_isomer_listed_kcal_per_mol": 0.7}